Reaction thermochemistry, calculated (isolated molecules, 298.15 K, ±4 kJ/mol)

reaction	type	ΔH (kJ/mol)
FC(CC1CCC1)c1ccncc1 + ClCl (chlorine) = FC(CC1(Cl)CCC1)c1ccncc1 + Cl (hydrogen chloride)	chlorination of a saturated carbon	-138
FC(CC1CO1)c1ccc(Cl)cc1 + O[N+](=O)[O-] (nitric acid) = O=[N+]([O-])c1cc(Cl)ccc1C(F)CC1CO1 + O (water)	nitration of the aromatic ring with nitric acid	-110
FC(CCc1ccccc1)c1ccncc1 + O[N+](=O)[O-] (nitric acid) = O=[N+]([O-])c1cc(C(F)CCc2ccccc2)ccn1 + O (water)	nitration of the aromatic ring with nitric acid	-122
FC(COc1ccccc1)C1CCC1 + [H][H] (hydrogen) = CCCCC(F)COc1ccccc1	opening of the four-membered ring with hydrogen	-139